Computed heats of reaction (gas phase, 298.15 K, ±2 to 5 kJ/mol):

reaction: reaction enthalpy (kJ/mol)
CC(=O)N1CCC1 + methane (C) -> ethane (CC) + O=CN1CCC1: 38.7
CC(=O)N1CCC1 + chlorine (ClCl) -> CC(=O)N1CCC1Cl + hydrogen chloride (Cl): -137.6
CC(=O)N1CCC1 + chlorine (ClCl) -> CC(=O)N1CC(Cl)C1 + hydrogen chloride (Cl): -121.9
CC(=O)N1CCCNC1(CO)C(F)F + chlorine (ClCl) -> CC(=O)N1C(Cl)CCNC1(CO)C(F)F + hydrogen chloride (Cl): -127.4
CC(=O)N1CCCNC1(CO)C(F)F + chlorine (ClCl) -> CC(=O)N1CC(Cl)CNC1(CO)C(F)F + hydrogen chloride (Cl): -134.8
CC(=O)N1CCCNC1(CO)C(F)F -> CC(=O)N1CCCNC1(C=O)C(F)F + hydrogen ([H][H]): 78.4
CC(=O)N1CCCNC1(CO)C(F)F + methane (C) -> CC(=O)N1CCCNC1(C)C(F)F + methanol (CO): 27.0
CC(=O)N1CCCOC1Br + chlorine (ClCl) -> CC(=O)N1CC(Cl)COC1Br + hydrogen chloride (Cl): -121.0
CC(=O)N1CCCOC1Br + methane (C) -> ethane (CC) + O=CN1CCCOC1Br: 34.6
CC(=O)N1CCCOC1Br + chlorine (ClCl) -> CC(=O)N1CCC(Cl)OC1Br + hydrogen chloride (Cl): -121.9
CC(=O)N1CCCOC1Br + hydrogen chloride (Cl) -> CC(=O)N1CCCOC1Cl + hydrogen bromide (Br): 9.4
CC(=O)N1CCCOC1Br + ammonia (N) -> CC(=O)N1CCCOC1N + hydrogen bromide (Br): 10.9
CC(=O)NC(=CF)C1CCCC1(S)OCN(O)C(F)F + chlorine (ClCl) -> CC(=O)NC(=CF)C1CCC(Cl)C1(S)OCN(O)C(F)F + hydrogen chloride (Cl): -110.5
CC(=O)NC(=CF)C1CCCC1(S)OCN(O)C(F)F + hydrogen ([H][H]) -> CC(=O)NC(CF)C1CCCC1(S)OCN(O)C(F)F: -107.2
CC(=O)NC(=CF)C1CCCC1(S)OCN(O)C(F)F + 1,3-butadiene (C=CC=C) -> CC(=O)NC1(C2CCCC2(S)OCN(O)C(F)F)CC=CCC1F: -142.5
CC(=O)NC(=CF)C1CCCC1(S)OCN(O)C(F)F + water (O) -> acetic acid (CC(=O)O) + NC(=CF)C1CCCC1(S)OCN(O)C(F)F: 18.4
CC(=O)NC(=CF)C1CCCC1(S)OCN(O)C(F)F + water (O) -> CC(=O)NC(C(O)F)C1CCCC1(S)OCN(O)C(F)F: -69.5
CC(=O)NC(=CF)C1CCCC1(S)OCN(O)C(F)F + hydrogen bromide (Br) -> CC(=O)NC(Br)(CF)C1CCCC1(S)OCN(O)C(F)F: -28.4
CC(=O)NC(=CF)C1CCCC1(S)OCN(O)C(F)F + water (O) -> CC(=O)NC(O)(CF)C1CCCC1(S)OCN(O)C(F)F: -45.1